## Deprotonation enthalpies of CCOC1CCC1C#N (computed, isolated molecules, 298.15 K, ±2 kJ/mol)

ion formed	atom	deprotonation enthalpy (kJ/mol)
CCOC1CC[C-]1C#N	C	1546.9